# Reaction energies (calculated, isolated molecules, 298.15 K, from a machine-learned potential, ±0.5 kcal/mol)

reaction	type	reaction enthalpy (kcal/mol)	Gibbs energy of reaction (kcal/mol)
[SiH3]CC1CCC1 + [H][H] = CCC(C)C[SiH3]	opening of the four-membered ring with hydrogen	-34.3	-27.1
[SiH3]CC1CCC1 + C = CC1CCC1 + C[SiH3]	exchange of groups with methane	0.4	-0.6
[SiH3]CC1CCC1 + [H][H] = CCCCC[SiH3]	opening of the four-membered ring with hydrogen	-33.0	-26.1
[SiH3]CC1CCC1 + ClCl = [SiH3]CC1CC(Cl)C1 + Cl	chlorination of a saturated carbon	-32.2	-31.7